## Electron affinities of radicals (calculated, isolated molecules, 298.15 K, ±0.02 eV)

radical: anion; electron affinity (eV)
CC(=O)C=C[CH]C(=O)O: CC(=O)C=C[CH-]C(=O)O; 2.639
CC(=O)C=CCC([O])=O: CC(=O)C=CCC(=O)[O-]; 3.890